## Isomers, calculated (isolated molecules, 298.15 K, ±0.017 eV)

### C11H12F3NO3

{"isomer": "CO/C(COc1ccccc1)=N/COC(F)(F)F", "delta_h_relative_to_the_lowest_isomer_listed_ev": 0.000}
{"isomer": "CO/C(COc1ccccc1)=N\\COC(F)(F)F", "delta_h_relative_to_the_lowest_isomer_listed_ev": 0.148}

### C8H11N3O

{"isomer": "NCNC(=O)Nc1ccccc1", "delta_h_relative_to_the_lowest_isomer_listed_ev": 0.000}
{"isomer": "CC(=O)Nc1ccc(CN)nc1", "delta_h_relative_to_the_lowest_isomer_listed_ev": 0.359}
{"isomer": "CC(=O)Nc1cncc(CN)c1", "delta_h_relative_to_the_lowest_isomer_listed_ev": 0.446}

### C12H20F3NO

{"isomer": "FC(F)(F)[C@@H]1C[C@@H](NCC2CCCCCC2)O1", "delta_h_relative_to_the_lowest_isomer_listed_ev": 0.000}
{"isomer": "FC(F)(F)[C@@H]1C[C@H](NCC2CCCCCC2)O1", "delta_h_relative_to_the_lowest_isomer_listed_ev": 0.003}

### C9H9ClO

{"isomer": "CC(=O)Cc1ccc(Cl)cc1", "delta_h_relative_to_the_lowest_isomer_listed_ev": 0.000}
{"isomer": "O=C[C@@H](CCl)c1ccccc1", "delta_h_relative_to_the_lowest_isomer_listed_ev": 0.321}
{"isomer": "ClC/C=C/C=C/c1ccco1", "delta_h_relative_to_the_lowest_isomer_listed_ev": 1.527}
{"isomer": "CC#C[C@@H](Cl)Cc1ccco1", "delta_h_relative_to_the_lowest_isomer_listed_ev": 2.313}